## Computed conformers (isolated molecules, atoms numbered as in the SMILES, hydrogens last, from a machine-learned potential, ±0.4 kJ/mol)

### COC(=O)c1cc(C#N)cc(/C=C/c2cnnc(/C=N/O)c2)c1

{"conformer": "1", "shape": "C1-O2-C3-O4 0°; O2-C3-C5-C6 -1°; C10-C11-C12-C13 175°; C12-C13-C14-C15 174°; N17-C18-C19-N20 -179°", "relative_energy_kj_per_mol": 0.0}
{"conformer": "2", "shape": "C1-O2-C3-O4 0°; O2-C3-C5-C6 1°; C10-C11-C12-C13 -13°; C12-C13-C14-C15 168°; N17-C18-C19-N20 -179°", "relative_energy_kj_per_mol": 0.7}
{"conformer": "3", "shape": "C1-O2-C3-O4 0°; O2-C3-C5-C6 178°; C10-C11-C12-C13 180°; C12-C13-C14-C15 178°; N17-C18-C19-N20 -179°", "relative_energy_kj_per_mol": 1.5}
{"conformer": "4", "shape": "C1-O2-C3-O4 0°; O2-C3-C5-C6 179°; C10-C11-C12-C13 -168°; C12-C13-C14-C15 10°; N17-C18-C19-N20 -179°", "relative_energy_kj_per_mol": 2.0}

### COC(=O)c1cc(C#N)cc(/C=C/c2cnnc(/C=N\O)c2)c1

{"conformer": "1", "shape": "C1-O2-C3-O4 0°; O2-C3-C5-C6 1°; C10-C11-C12-C13 -5°; C12-C13-C14-C15 -176°; N17-C18-C19-N20 177°", "relative_energy_kj_per_mol": 0.0}
{"conformer": "2", "shape": "C1-O2-C3-O4 0°; O2-C3-C5-C6 1°; C10-C11-C12-C13 3°; C12-C13-C14-C15 -4°; N17-C18-C19-N20 -177°", "relative_energy_kj_per_mol": 0.9}
{"conformer": "3", "shape": "C1-O2-C3-O4 0°; O2-C3-C5-C6 -179°; C10-C11-C12-C13 171°; C12-C13-C14-C15 169°; N17-C18-C19-N20 -179°", "relative_energy_kj_per_mol": 1.0}
{"conformer": "4", "shape": "C1-O2-C3-O4 0°; O2-C3-C5-C6 0°; C10-C11-C12-C13 18°; C12-C13-C14-C15 20°; N17-C18-C19-N20 -178°", "relative_energy_kj_per_mol": 1.3}
{"conformer": "5", "shape": "C1-O2-C3-O4 0°; O2-C3-C5-C6 178°; C10-C11-C12-C13 178°; C12-C13-C14-C15 -5°; N17-C18-C19-N20 -180°", "relative_energy_kj_per_mol": 2.3}

### COC(=O)c1cc(C#N)cc(/C=C\c2cnnc(/C=N/O)c2)c1

{"conformer": "1", "shape": "C1-O2-C3-O4 -1°; O2-C3-C5-C6 -176°; C10-C11-C12-C13 142°; C12-C13-C14-C15 144°; N17-C18-C19-N20 -174°", "relative_energy_kj_per_mol": 0.0}
{"conformer": "2", "shape": "C1-O2-C3-O4 -1°; O2-C3-C5-C6 -175°; C10-C11-C12-C13 142°; C12-C13-C14-C15 146°; N17-C18-C19-N20 -169°", "relative_energy_kj_per_mol": 0.0}
{"conformer": "3", "shape": "C1-O2-C3-O4 -2°; O2-C3-C5-C6 -178°; C10-C11-C12-C13 146°; C12-C13-C14-C15 -45°; N17-C18-C19-N20 179°", "relative_energy_kj_per_mol": 1.6}
{"conformer": "4", "shape": "C1-O2-C3-O4 0°; O2-C3-C5-C6 0°; C10-C11-C12-C13 -43°; C12-C13-C14-C15 146°; N17-C18-C19-N20 -177°", "relative_energy_kj_per_mol": 2.5}

### C[C@@H](c1cccc(NCc2ccccc2F)c1)[C@@H]1CCSCS1

{"conformer": "1", "shape": "C1-C2-C3-C4 -115°; C6-C7-N8-C9 158°; C7-N8-C9-C10 -58°; N8-C9-C10-C11 120°; C1-C2-C18-C19 179°; C2 on C18 equatorial", "relative_energy_kj_per_mol": 0.0}
{"conformer": "2", "shape": "C1-C2-C3-C4 29°; C6-C7-N8-C9 54°; C7-N8-C9-C10 50°; N8-C9-C10-C11 -116°; C1-C2-C18-C19 -81°; C2 on C18 equatorial", "relative_energy_kj_per_mol": 4.3}
{"conformer": "3", "shape": "C1-C2-C3-C4 51°; C6-C7-N8-C9 148°; C7-N8-C9-C10 85°; N8-C9-C10-C11 24°; C1-C2-C18-C19 -177°; C2 on C18 axial", "relative_energy_kj_per_mol": 4.7}
{"conformer": "4", "shape": "C1-C2-C3-C4 22°; C6-C7-N8-C9 -160°; C7-N8-C9-C10 59°; N8-C9-C10-C11 -120°; C1-C2-C18-C19 62°; C2 on C18 equatorial", "relative_energy_kj_per_mol": 9.5}
{"conformer": "5", "shape": "C1-C2-C3-C4 62°; C6-C7-N8-C9 17°; C7-N8-C9-C10 174°; N8-C9-C10-C11 56°; C1-C2-C18-C19 -174°; C2 on C18 axial", "relative_energy_kj_per_mol": 9.9}